Calculated geometry (isolated molecules, Å, at the energy minimum):

27
C8H16O2S
H -1.8186 5.1233 -1.5343
O -2.7873 2.6463 -0.5604
C 0.2411 -1.9123 -0.0169
C 0.5074 -0.4157 0.0813
H -0.0126 -4.4377 1.0939
H 2.1972 -2.9472 2.6791
C -1.0547 4.5158 -1.0546
H 0.6538 2.1665 -0.9611
H 0.4252 -2.5303 2.6545
H 2.3087 -2.6074 0.2131
H 1.7575 -4.8610 1.1027
H -1.5465 0.2030 -0.1376
H -0.0935 4.6696 -1.5366
S -1.5633 2.8393 -1.2843
H 0.5889 -0.1347 1.1348
H -1.0114 4.7361 0.0081
C 1.3207 -2.7294 0.6392
H -0.7176 -2.1422 0.4573
C -0.2877 1.9037 -0.4775
C -0.5773 0.4135 -0.5923
C 1.2713 -2.9448 2.1250
H -0.2652 2.2279 0.5636
O -1.5109 2.5504 -2.6888
H 0.1443 -2.1961 -1.0684
C 1.0063 -4.0907 1.1841
H -0.6514 0.1456 -1.6474
H 1.4756 -0.1915 -0.3765
SMILES: CS(=O)(=O)CCCCC1CC1